## Tautomeric equilibria (calculated, gas phase, 298.15 K, ±0.02 eV)

tautomer A,tautomer B,ΔH (A to B) (eV),ΔG (A to B) (eV)
CC(=O)NC1C=CC(CCl)C=C1,C=C(O)NC1C=CC(CCl)C=C1,1.099,1.129
CC(=O)NC1C=CC(CCl)C=C1,CC(O)=NC1C=CC(CCl)C=C1,0.642,0.648
COCC(=O)N=[N+]=[N-],COC=C(O)N=[N+]=[N-],0.755,0.744
CS(=O)(=O)c1nc2ccc(C=O)cc2[nH]1,CS(=O)(=O)C1=NC2=CC(C=O)C=CC2=N1,1.755,1.721
CS(=O)(=O)c1nc2ccc(C=O)cc2[nH]1,CS(=O)(=O)c1nc2cc(C=O)ccc2[nH]1,-0.014,-0.012
CS(=O)(=O)c1nc2ccc(C=O)cc2[nH]1,CS(=O)(=O)C1=Nc2cc(=CO)ccc2=N1,1.362,1.363
O=C(CC(F)F)NC1CCCNC1,OC(=CC(F)F)NC1CCCNC1,0.883,0.916
O=C(CC(F)F)NC1CCCNC1,OC(CC(F)F)=NC1CCCNC1,0.575,0.596